Calculated positions (Å), relaxed molecules. Atoms in the order of the SMILES, hydrogens last

C=CC[C@H](O)F:

atom x y z
C1 -1.341 -1.237 0.678
C2 -0.108 -0.738 0.757
C3 0.217 0.706 0.533
C4 0.894 0.911 -0.812
O5 0.152 0.455 -1.872
F6 2.115 0.242 -0.773
H7 -1.532 -2.291 0.820
H8 -2.194 -0.598 0.489
H9 0.727 -1.401 0.949
H10 -0.693 1.306 0.546
H11 0.886 1.079 1.309
H12 1.120 1.956 -1.006
H13 -0.243 -0.388 -1.618

Double bond: C1=C2

C4 [C@H]: H12, O5, F6 anticlockwise seen from C3

CC(=O)O/C=C(/C)OC(C)=O:

atom x y z
C1 0.564 3.124 -1.681
C2 1.399 1.926 -1.355
O3 2.576 1.803 -1.558
O4 0.629 0.964 -0.773
C5 1.276 -0.184 -0.376
C6 0.577 -1.198 0.120
C7 1.160 -2.473 0.614
O8 -0.815 -1.117 0.136
C9 -1.380 -0.810 1.334
C10 -2.871 -0.776 1.212
O11 -0.744 -0.600 2.329
H12 -0.297 2.824 -2.274
H13 1.166 3.845 -2.222
H14 0.194 3.564 -0.758
H15 2.347 -0.197 -0.482
H16 0.755 -3.316 0.055
H17 0.920 -2.610 1.668
H18 2.242 -2.464 0.501
H19 -3.306 -0.555 2.180
H20 -3.232 -1.733 0.842
H21 -3.158 -0.014 0.489

Double bonds: C2=O3, C5=C6, C9=O11

C5=C6 Z: O4 and O8 on the same side

Br[C@H]1N[C@@H]1c1cccs1:

atom x y z
Br1 -3.739 -0.059 -1.370
C2 -2.110 -0.499 -0.467
N3 -1.200 -1.438 -1.073
C4 -0.831 -0.007 -1.029
C5 0.311 0.325 -0.156
C6 1.004 -0.514 0.672
C7 2.027 0.157 1.396
C8 2.089 1.489 1.102
S9 0.905 1.935 -0.052
H10 -2.260 -0.584 0.598
H11 -1.513 -1.692 -2.003
H12 -0.922 0.557 -1.949
H13 0.783 -1.568 0.738
H14 2.689 -0.327 2.097
H15 2.766 2.227 1.494

Aromatic bonds: C5:C6, C5:S9, C6:C7, C7:C8, C8:S9

CC(=O)O[C@H](C[SiH3])C(F)(F)F:

atom x y z
C1 -0.279 -2.875 0.365
C2 -0.457 -1.550 -0.304
O3 -0.566 -1.359 -1.486
O4 -0.455 -0.550 0.612
C5 -0.611 0.771 0.095
C6 0.728 1.476 -0.005
Si7 1.952 0.729 -1.225
C8 -1.557 1.464 1.060
F9 -1.057 1.545 2.293
F10 -1.806 2.709 0.639
F11 -2.724 0.822 1.138
H12 0.727 -2.926 0.779
H13 -0.417 -3.667 -0.363
H14 -0.984 -2.978 1.186
H15 -1.116 0.726 -0.869
H16 0.557 2.512 -0.301
H17 1.190 1.498 0.985
H18 1.420 0.786 -2.597
H19 2.268 -0.665 -0.863
H20 3.188 1.531 -1.142

Double bond: C2=O3

C5 [C@H]: H15, C6, C8 anticlockwise seen from O4

N#CC[C@H](O)[C@@H](O)CCl:

atom x y z
N1 0.152 1.244 -3.199
C2 0.234 1.491 -2.073
C3 0.301 1.745 -0.636
C4 -0.476 0.690 0.163
O5 -0.513 1.058 1.522
C6 0.137 -0.697 0.000
O7 1.403 -0.623 0.630
C8 -0.746 -1.743 0.647
Cl9 0.043 -3.344 0.555
H10 1.344 1.744 -0.321
H11 -0.123 2.724 -0.423
H12 -1.508 0.670 -0.187
H13 0.347 0.828 1.890
H14 0.248 -0.927 -1.063
H15 1.765 -1.513 0.672
H16 -0.910 -1.524 1.697
H17 -1.696 -1.824 0.126

Triple bond: N1#C2

C4 [C@H]: H12, O5, C6 anticlockwise seen from C3
C6 [C@@H]: H14, O7, C8 clockwise seen from C4

O=C(O)[C@H](CCO)Nc1ccccc1:

atom x y z
O1 -1.539 3.151 0.236
C2 -1.523 1.965 0.426
O3 -2.134 1.391 1.467
C4 -0.845 0.985 -0.533
C5 -1.742 0.859 -1.765
C6 -1.131 0.065 -2.900
O7 -1.122 -1.316 -2.534
N8 -0.640 -0.307 0.102
C9 0.537 -0.505 0.850
C10 1.010 -1.809 1.025
C11 2.142 -2.050 1.788
C12 2.822 -0.996 2.392
C13 2.352 0.299 2.221
C14 1.217 0.552 1.455
H15 -1.929 0.440 1.397
H16 0.102 1.446 -0.829
H17 -2.693 0.402 -1.484
H18 -1.952 1.869 -2.117
H19 -0.113 0.414 -3.097
H20 -1.725 0.207 -3.804
H21 -0.707 -1.820 -3.236
H22 -0.802 -1.064 -0.548
H23 0.481 -2.630 0.558
H24 2.494 -3.064 1.909
H25 3.703 -1.183 2.988
H26 2.866 1.127 2.687
H27 0.870 1.571 1.347

Double bond: O1=C2
Aromatic bonds: C9:C10, C9:C14, C10:C11, C11:C12, C12:C13, C13:C14

C4 [C@H]: H16, C5, N8 anticlockwise seen from C2

C=CO[C@H](/C=C\S)S(C)(=O)=O:

atom x y z
C1 -0.141 -3.243 1.369
C2 0.034 -1.930 1.321
O3 -0.474 -1.197 0.274
C4 -0.316 0.195 0.347
C5 -1.397 0.818 -0.466
C6 -1.934 2.026 -0.263
S7 -1.464 3.237 0.910
S8 1.354 0.645 -0.225
C9 1.355 0.176 -1.924
O10 1.457 2.076 -0.130
O11 2.292 -0.183 0.474
H12 0.266 -3.797 2.199
H13 -0.675 -3.769 0.592
H14 0.580 -1.368 2.065
H15 -0.329 0.568 1.378
H16 -1.799 0.188 -1.249
H17 -2.780 2.327 -0.866
H18 -0.153 2.958 0.915
H19 1.123 -0.883 -1.987
H20 0.634 0.784 -2.462
H21 2.365 0.369 -2.279

Double bonds: C1=C2, C5=C6, S8=O10, S8=O11

C4 [C@H]: H15, C5, S8 anticlockwise seen from O3
C5=C6 Z: C4 and S7 on the same side

C/C(=C/CCl)c1ccc([N+](=O)[O-])cc1:

atom x y z
C1 1.641 -1.489 -1.842
C2 0.316 -0.901 -1.450
C3 -0.771 -1.077 -2.215
C4 -2.115 -0.495 -1.961
Cl5 -3.264 -1.761 -1.391
C6 0.287 -0.142 -0.176
C7 1.206 0.886 0.058
C8 1.199 1.592 1.251
C9 0.267 1.249 2.217
N10 0.257 1.988 3.485
O11 1.088 2.871 3.632
O12 -0.582 1.674 4.317
C13 -0.650 0.228 2.028
C14 -0.634 -0.465 0.826
H15 2.017 -2.142 -1.053
H16 2.388 -0.709 -1.994
H17 1.555 -2.063 -2.762
H18 -0.679 -1.681 -3.110
H19 -2.100 0.275 -1.197
H20 -2.553 -0.098 -2.871
H21 1.926 1.147 -0.706
H22 1.894 2.396 1.441
H23 -1.354 -0.011 2.810
H24 -1.335 -1.272 0.663

Double bonds: C2=C3, N10=O11
Aromatic bonds: C6:C7, C6:C14, C7:C8, C8:C9, C9:C13, C13:C14

C2=C3 Z: C6 and C4 on the same side